**Geometry and vibrations (calculated, gas phase, Å, at the energy minimum)**

C=CC/C=C/C(C)C, C8H14:

Harmonic vibrations (cm^-1): 38, 71, 113, 116, 192, 229, 269, 287, 338, 395, 446, 463, 500, 667, 826, 852, 906, 931, 934, 947, 973, 978, 996, 1021, 1070, 1121, 1137, 1187, 1207, 1248, 1288, 1313, 1325, 1327, 1347, 1390, 1400, 1418, 1456, 1481, 1494, 1496, 1508, 1516, 1689, 1721, 3027, 3027, 3029, 3035, 3073, 3099, 3104, 3110, 3116, 3118, 3134, 3140, 3151, 3235
Zero-point energy: 124.4 kcal/mol
Entropy at 298.15 K (vibrations below 60 cm^-1 counted as 60): 409.8 J/(mol K)
Rotational constants (GHz): 5.463, 0.730, 0.681

22
C=CC/C=C/C(C)C
C 2.88 0.78 -2.88
C 2.08 1.08 -1.86
C 0.60 0.84 -1.85
C 0.20 -0.14 -0.78
C -0.58 0.14 0.26
C -0.97 -0.82 1.33
C -2.49 -1.01 1.36
C -0.47 -0.34 2.69
H 3.95 0.96 -2.83
H 2.49 0.36 -3.79
H 2.50 1.50 -0.95
H 0.07 1.78 -1.67
H 0.29 0.47 -2.83
H 0.61 -1.14 -0.88
H -0.99 1.15 0.35
H -0.50 -1.79 1.11
H -2.78 -1.72 2.14
H -2.85 -1.38 0.40
H -2.98 -0.06 1.57
H 0.61 -0.23 2.70
H -0.75 -1.05 3.48
H -0.92 0.62 2.94

C=CC/C=C\C(C)C, C8H14:

Harmonic vibrations (cm^-1): 16, 28, 122, 156, 224, 231, 262, 299, 343, 411, 463, 538, 605, 620, 769, 836, 898, 930, 937, 946, 963, 974, 1007, 1018, 1030, 1098, 1137, 1161, 1198, 1240, 1286, 1326, 1333, 1346, 1353, 1399, 1416, 1442, 1453, 1488, 1494, 1496, 1509, 1517, 1690, 1714, 3027, 3029, 3030, 3054, 3069, 3099, 3106, 3114, 3116, 3119, 3143, 3153, 3154, 3240
Zero-point energy: 124.6 kcal/mol
Entropy at 298.15 K (vibrations below 60 cm^-1 counted as 60): 404.0 J/(mol K)
Rotational constants (GHz): 3.478, 1.074, 0.954

22
C=CC/C=C\C(C)C
C 1.37 1.61 -2.17
C 0.13 1.24 -2.47
C -0.96 0.94 -1.48
C -0.64 1.34 -0.07
C -0.28 0.52 0.93
C -0.11 -0.96 0.88
C 1.30 -1.34 1.32
C -1.14 -1.65 1.77
H 1.68 1.74 -1.14
H 2.10 1.81 -2.94
H -0.15 1.12 -3.51
H -1.87 1.46 -1.79
H -1.20 -0.13 -1.53
H -0.68 2.40 0.14
H -0.08 0.97 1.90
H -0.25 -1.31 -0.15
H 1.49 -1.00 2.34
H 1.44 -2.42 1.30
H 2.05 -0.89 0.67
H -2.16 -1.41 1.45
H -1.03 -1.31 2.80
H -1.02 -2.73 1.76

C=CC/C=C/C=O, C6H8O:

Harmonic vibrations (cm^-1): 68, 111, 134, 164, 281, 310, 400, 503, 556, 699, 776, 904, 933, 946, 1006, 1022, 1025, 1045, 1134, 1153, 1245, 1260, 1322, 1329, 1361, 1419, 1456, 1477, 1690, 1698, 1752, 2919, 3021, 3058, 3135, 3144, 3156, 3193, 3239
Zero-point energy: 77.3 kcal/mol
Entropy at 298.15 K (vibrations below 60 cm^-1 counted as 60): 364.8 J/(mol K)
Rotational constants (GHz): 6.787, 1.139, 1.011

15
C=CC/C=C/C=O
C 0.14 -0.31 2.57
C 0.70 0.15 1.45
C 1.03 -0.70 0.27
C 0.29 -0.33 -0.98
C -0.72 0.54 -1.07
C -1.37 0.79 -2.37
O -2.29 1.56 -2.53
H -0.08 0.35 3.40
H -0.12 -1.35 2.68
H 0.93 1.21 1.37
H 2.10 -0.63 0.05
H 0.83 -1.75 0.49
H 0.60 -0.84 -1.89
H -1.10 1.08 -0.22
H -0.95 0.22 -3.21